Conformers, computed (isolated molecules, atoms numbered as in the SMILES, hydrogens last, ±0.004 eV):

COC[C@@H]1CC[C@@H](F)CC1

{"conformer": "1", "shape": "C1-O2-C3-C4 178°; O2-C3-C4-C5 -176°; C3 on C4 axial; F8 on C7 axial", "energy_above_the_lowest_ev": 0.000}
{"conformer": "2", "shape": "C1-O2-C3-C4 180°; O2-C3-C4-C5 64°; C3 on C4 axial; F8 on C7 axial", "energy_above_the_lowest_ev": 0.024}
{"conformer": "3", "shape": "C1-O2-C3-C4 -179°; O2-C3-C4-C5 -64°", "energy_above_the_lowest_ev": 0.166}
{"conformer": "4", "shape": "C1-O2-C3-C4 179°; O2-C3-C4-C5 58°", "energy_above_the_lowest_ev": 0.167}
{"conformer": "5", "shape": "C1-O2-C3-C4 -179°; O2-C3-C4-C5 65°", "energy_above_the_lowest_ev": 0.169}

CC/C(=N/CCl)OC

{"conformer": "1", "shape": "C1-C2-C3-N4 0°; C3-N4-C5-Cl6 -79°; C2-C3-O7-C8 -2°", "energy_above_the_lowest_ev": 0.000}
{"conformer": "2", "shape": "C1-C2-C3-N4 0°; C3-N4-C5-Cl6 176°; C2-C3-O7-C8 3°", "energy_above_the_lowest_ev": 0.018}
{"conformer": "3", "shape": "C1-C2-C3-N4 -94°; C3-N4-C5-Cl6 -79°; C2-C3-O7-C8 14°", "energy_above_the_lowest_ev": 0.038}
{"conformer": "4", "shape": "C1-C2-C3-N4 100°; C3-N4-C5-Cl6 -77°; C2-C3-O7-C8 -22°", "energy_above_the_lowest_ev": 0.041}
{"conformer": "5", "shape": "C1-C2-C3-N4 -97°; C3-N4-C5-Cl6 174°; C2-C3-O7-C8 18°", "energy_above_the_lowest_ev": 0.065}

CC/C(=N\CCl)OC

{"conformer": "1", "shape": "C1-C2-C3-N4 -111°; C3-N4-C5-Cl6 73°; C2-C3-O7-C8 -179°", "energy_above_the_lowest_ev": 0.000}
{"conformer": "2", "shape": "C1-C2-C3-N4 -94°; C3-N4-C5-Cl6 -83°; C2-C3-O7-C8 -177°", "energy_above_the_lowest_ev": 0.015}
{"conformer": "3", "shape": "C1-C2-C3-N4 -169°; C3-N4-C5-Cl6 -175°; C2-C3-O7-C8 179°", "energy_above_the_lowest_ev": 0.119}